Computed conformers (isolated molecules, atoms numbered as in the SMILES, hydrogens last, ±0.1 kcal/mol)

**NS(=O)(=O)c1ccc(NO)cc1**

conformer: shape, energy above the lowest (kcal/mol)
1: H13-N1-S2-O3 50°; N1-S2-C5-C6 -86°; C7-C8-N9-O10 25°; C8-N9-O10-H18 -122°, 0.00
2: H13-N1-S2-O3 -1°; N1-S2-C5-C6 91°; C7-C8-N9-O10 -25°; C8-N9-O10-H18 122°, 0.04
3: H13-N1-S2-O3 -3°; N1-S2-C5-C6 -90°; C7-C8-N9-O10 -24°; C8-N9-O10-H18 123°, 0.05

**O=C(Nc1cnccn1)[C@@H]1CCC[C@H]2CCCCCC[C@H]2C1**

1: O1-C2-N3-C4 4°; C2-N3-C4-C5 -3°; O1-C2-C10-C11 31°, 0.00
2: O1-C2-N3-C4 3°; C2-N3-C4-C5 -5°; O1-C2-C10-C11 21°, 0.05
3: O1-C2-N3-C4 -2°; C2-N3-C4-C5 4°; O1-C2-C10-C11 -140°, 0.49
4: O1-C2-N3-C4 -5°; C2-N3-C4-C5 4°; O1-C2-C10-C11 97°, 0.90
5: O1-C2-N3-C4 8°; C2-N3-C4-C5 -11°; O1-C2-C10-C11 -2°, 1.66

**O/C=C/[C@@H]1C[C@H]1[SiH3]**

1: H8-O1-C2-C3 0°; C2-C3-C4-C5 -31°, 0.00
2: H8-O1-C2-C3 -1°; C2-C3-C4-C5 100°, 0.01
3: H8-O1-C2-C3 -179°; C2-C3-C4-C5 100°, 1.16
4: H8-O1-C2-C3 -179°; C2-C3-C4-C5 -28°, 1.18

**O/C=C\[C@@H]1C[C@H]1[SiH3]**

1: H8-O1-C2-C3 -1°; C2-C3-C4-C5 125°, 0.00
2: H8-O1-C2-C3 1°; C2-C3-C4-C5 -54°, 0.26
3: H8-O1-C2-C3 -179°; C2-C3-C4-C5 -150°, 1.15
4: H8-O1-C2-C3 -180°; C2-C3-C4-C5 36°, 2.79

**OC[C@@H]1CO[C@@H](C2CC2)C1**

1: H11-O1-C2-C3 -41°; O1-C2-C3-C4 62°; O5-C6-C7-C8 -81°; hydrogen bond O1-H···O5 2.06 Å, 0.00
2: H11-O1-C2-C3 -43°; O1-C2-C3-C4 62°; O5-C6-C7-C8 34°; hydrogen bond O1-H···O5 2.13 Å, 0.09
3: H11-O1-C2-C3 -39°; O1-C2-C3-C4 62°; O5-C6-C7-C8 88°; hydrogen bond O1-H···O5 2.05 Å, 0.77
4: H11-O1-C2-C3 -178°; O1-C2-C3-C4 175°; O5-C6-C7-C8 37°, 1.04
5: H11-O1-C2-C3 66°; O1-C2-C3-C4 173°; O5-C6-C7-C8 -33°, 1.19

**OC[C@@H]1CO[C@H](C2CC2)C1**

1: H11-O1-C2-C3 -33°; O1-C2-C3-C4 61°; O5-C6-C7-C8 -82°; hydrogen bond O1-H···O5 2.08 Å, 0.00
2: H11-O1-C2-C3 174°; O1-C2-C3-C4 -69°; O5-C6-C7-C8 84°, 0.50
3: H11-O1-C2-C3 -176°; O1-C2-C3-C4 177°; O5-C6-C7-C8 154°, 1.07
4: H11-O1-C2-C3 179°; O1-C2-C3-C4 -180°; O5-C6-C7-C8 -38°, 1.51
5: H11-O1-C2-C3 -63°; O1-C2-C3-C4 -179°; O5-C6-C7-C8 -39°, 1.63